# Bond lengths and angles, calculated (isolated molecules, atoms numbered as in the SMILES, hydrogens last)

## N[C@H]1CCC[C@@H]2CC[C@H](OC(=O)c3ccccn3)[C@H]21

bond: length (Å)
N1-C2: 1.463
C2-C3: 1.531
C3-C4: 1.528
C4-C5: 1.529
C5-C6: 1.516
C6-C7: 1.529
C7-C8: 1.547
C8-C9: 1.535
C9-O10: 1.444
O10-C11: 1.325
C11=O12: 1.212
C11-C13: 1.501
C13:C14: 1.392
C14:C15: 1.387
C15:C16: 1.388
C16:C17: 1.392
C17:N18: 1.333
C9-C19: 1.519
C19-C2: 1.525
C19-C6: 1.527
N18:C13: 1.335
N1-H20: 1.012
N1-H21: 1.013
C2-H22: 1.098
C3-H23: 1.093
C3-H24: 1.094
C4-H25: 1.092
C4-H26: 1.091
C5-H27: 1.092
C5-H28: 1.096
C6-H29: 1.095
C7-H30: 1.092
C7-H31: 1.089
C8-H32: 1.089
C8-H33: 1.088
C9-H34: 1.088
C14-H35: 1.079
C15-H36: 1.081
C16-H37: 1.080
C17-H38: 1.082
C19-H39: 1.098

angle: value (degrees)
N1-C2-C3: 110.1
N1-C2-C19: 110.3
C3-C2-C19: 108.0
C2-C3-C4: 113.3
C3-C4-C5: 111.4
C4-C5-C6: 109.5
C5-C6-C7: 117.7
C5-C6-C19: 111.2
C7-C6-C19: 102.4
C6-C7-C8: 104.6
C7-C8-C9: 105.5
C8-C9-O10: 108.7
C8-C9-C19: 104.5
O10-C9-C19: 112.9

## N[C@H]1CCC[C@H]2CC[C@@H]21

bond: length (Å)
N1-C2: 1.461
C2-C3: 1.536
C3-C4: 1.538
C4-C5: 1.539
C5-C6: 1.509
C6-C7: 1.543
C7-C8: 1.559
C8-C9: 1.544
C9-C2: 1.505
C9-C6: 1.526
N1-H10: 1.012
N1-H11: 1.013
C2-H12: 1.100
C3-H13: 1.093
C3-H14: 1.093
C4-H15: 1.094
C4-H16: 1.091
C5-H17: 1.092
C5-H18: 1.093
C6-H19: 1.097
C7-H20: 1.090
C7-H21: 1.088
C8-H22: 1.087
C8-H23: 1.091
C9-H24: 1.096

angle: value (degrees)
N1-C2-C3: 109.3
N1-C2-C9: 111.9
C3-C2-C9: 105.0
C2-C3-C4: 114.7
C3-C4-C5: 113.9
C4-C5-C6: 105.4
C5-C6-C7: 131.2
C5-C6-C9: 112.3
C7-C6-C9: 87.5
C6-C7-C8: 86.5
C7-C8-C9: 86.3
C8-C9-C2: 130.8
C8-C9-C6: 87.7
C2-C9-C6: 112.4